**Computed bond strengths of COC(CB(O)O)(OC)S(C)=O (isolated molecules, 298.15 K, some bonds left out, ±2 kJ/mol)**

bond: radicals formed | bond dissociation enthalpy (kJ/mol)
C-O: C[O] + CO[C](CB(O)O)S(C)=O | 345.2
C-C: CO[C](OC)S(C)=O + [CH2]B(O)O | 359.4
C-B: [CH2]C(OC)(OC)S(C)=O + O[B]O | 448.0
B-O: COC(C[B]O)(OC)S(C)=O + [OH] | 623.2
C-S: CO[C](CB(O)O)OC + C[S]=O | 204.5
C-S: COC(CB(O)O)(OC)[S]=O + [CH3] | 229.8
C-H: [CH2]OC(CB(O)O)(OC)S(C)=O + [H] | 401.9
C-H: COC([CH]B(O)O)(OC)S(C)=O + [H] | 398.1
O-H: COC(CB([O])O)(OC)S(C)=O + [H] | 478.5
C-H: [CH2]S(=O)C(CB(O)O)(OC)OC + [H] | 422.0